Calculated geometry (isolated molecules, Å, at the energy minimum):

37
C15H16ClN3O2
N 2.068 1.935 -1.847
C -2.597 0.435 -1.513
H 3.212 -1.178 2.499
H -0.506 -0.860 -2.424
Cl 3.371 -0.822 5.606
C 1.679 3.199 -2.133
C 2.318 -0.288 4.370
H -2.421 -2.337 -2.122
H -3.174 1.332 -1.285
N 0.451 3.690 -2.129
C 1.059 1.160 -1.529
H -1.217 0.645 0.094
C -1.178 0.557 -0.997
C -3.225 -0.796 -0.852
H 1.758 -0.838 -1.889
C -0.263 1.641 -1.477
H 1.720 -1.603 0.440
C 1.120 -0.307 -1.180
C -0.936 -1.912 -0.632
H -0.376 -2.819 -0.872
H 2.456 3.897 -2.408
H -4.236 -0.952 -1.228
C 1.225 0.487 4.529
N -0.571 2.883 -1.776
H -3.314 -0.604 0.221
H 2.751 -0.167 0.214
O 0.643 0.701 3.303
H -2.860 -2.898 -0.520
H -2.587 0.322 -2.600
C -0.365 -0.703 -1.347
C 1.396 0.050 2.402
H 0.752 0.943 5.377
C -2.399 -2.070 -1.061
C 1.724 -0.538 0.190
O 0.946 0.171 1.154
C 2.450 -0.589 2.972
H -0.876 -1.764 0.450

Structure: Clc1coc(OC[C@@H]2c3ncnnc3[C@H]3CCCC[C@H]23)c1